**Calculated reaction energies (gas phase, 298.15 K, ±0.6 kcal/mol)**

reaction,type,reaction enthalpy (kcal/mol)
CN(C)c1coc(S)n1 + chlorine (ClCl) → CN(CCl)c1coc(S)n1 + hydrogen chloride (Cl),chlorination of a saturated carbon,-33.2
CN(C)c1coc(S)n1 + nitric acid (O[N+](=O)[O-]) → CN(C)c1nc(S)oc1[N+](=O)[O-] + water (O),nitration of the aromatic ring with nitric acid,-24.2
CN(C)c1nc(F)co1 + chlorine (ClCl) → CN(CCl)c1nc(F)co1 + hydrogen chloride (Cl),chlorination of a saturated carbon,-31.2
CN(C)c1nc(F)co1 + nitric acid (O[N+](=O)[O-]) → CN(C)c1nc(F)c([N+](=O)[O-])o1 + water (O),nitration of the aromatic ring with nitric acid,-24.2
CN(C)c1nc(N)co1 + chlorine (ClCl) → CN(C)c1nc(N)c(Cl)o1 + hydrogen chloride (Cl),chlorination of the aromatic ring,-26.3
CN(C)c1nc(N)co1 + chlorine (ClCl) → CN(CCl)c1nc(N)co1 + hydrogen chloride (Cl),chlorination of a saturated carbon,-31.9
COc1coc(Br)n1 + chlorine (ClCl) → ClCOc1coc(Br)n1 + hydrogen chloride (Cl),chlorination of a saturated carbon,-29.9
COc1coc(Br)n1 + nitric acid (O[N+](=O)[O-]) → COc1nc(Br)oc1[N+](=O)[O-] + water (O),nitration of the aromatic ring with nitric acid,-22.6
COc1coc(C)n1 + chlorine (ClCl) → COc1nc(C)oc1Cl + hydrogen chloride (Cl),chlorination of the aromatic ring,-24.9
COc1coc(C)n1 + chlorine (ClCl) → Cc1nc(OCCl)co1 + hydrogen chloride (Cl),chlorination of a saturated carbon,-30.6
COc1coc(C=O)n1 + hydrogen ([H][H]) → COc1coc(CO)n1,hydrogenation of the C=O bond,-19.1
COc1coc(C=O)n1 + chlorine (ClCl) → COc1nc(C=O)oc1Cl + hydrogen chloride (Cl),chlorination of the aromatic ring,-24.6